Computed heats of reaction (gas phase, 298.15 K, from a machine-learned potential, ±0.03 eV)

reaction: type, heat of reaction (eV), ΔG (eV), log10 K
- COC(=O)c1nc(C=NO)cs1 + O[N+](=O)[O-] (nitric acid) -> COC(=O)c1nc(C=NO)c([N+](=O)[O-])s1 + O (water): nitration of the aromatic ring with nitric acid, -0.820, -0.781, 13.2
- COC(=O)c1nc(C=NO)cs1 + C (methane) -> C=NO + COC(=O)c1nc(C)cs1: exchange of groups with methane, 0.293, 0.183, -3.1
- COC(=O)c1nc(C=NO)cs1 + ClCl (chlorine) -> O=C(OCCl)c1nc(C=NO)cs1 + Cl (hydrogen chloride): chlorination of a saturated carbon, -1.190, -1.150, 19.4
- COC(=O)c1nc(C=NO)cs1 + O (water) -> CO (methanol) + O=C(O)c1nc(C=NO)cs1: hydrolysis of the C(=O)-O bond, 0.182, 0.117, -2.0
- COC(=O)c1nc(C=NO)cs1 + [H][H] (hydrogen) -> COC(=O)c1nc(CNO)cs1: hydrogenation of the C=N bond, -0.575, -0.218, 3.7
- COC(=O)c1nc(C=NO)cs1 + C (methane) -> COC=O (methyl formate) + Cc1nc(C=NO)cs1: exchange of groups with methane, 0.183, 0.062, -1.1
- COC(=O)c1nc(C=NO)cs1 + ClCl (chlorine) -> COC(=O)c1nc(C=NO)c(Cl)s1 + Cl (hydrogen chloride): chlorination of the aromatic ring, -0.974, -0.976, 16.5
- C#CCCC(O)(S)C#N + O (water) -> C#CCCC(O)(S)C(N)=O: addition of water to the C≡N bond, -1.026, -0.523, 8.8
- C#CCCC(O)(S)C#N + C (methane) -> C#CCCC(O)S + CC#N (acetonitrile): exchange of groups with methane, -0.151, -0.206, 3.5
- C#CCCC(O)(S)C#N + [H][H] (hydrogen) -> C=CCCC(O)(S)C#N: hydrogenation of the C#C bond to C=C, -1.752, -1.374, 23.2
- C#CCCC(O)(S)C#N + ClCl (chlorine) -> C#CC(Cl)CC(O)(S)C#N + Cl (hydrogen chloride): chlorination of a saturated carbon, -1.051, -1.007, 17.0
- C#CCCC(O)(S)C#N + ClCl (chlorine) -> C#CCC(Cl)C(O)(S)C#N + Cl (hydrogen chloride): chlorination of a saturated carbon, -1.133, -1.091, 18.4
- C#CCCC(O)(S)C#N + C (methane) -> C#CCCC + N#CC(O)S: exchange of groups with methane, 0.311, 0.210, -3.5
- C#CCCC(O)(S)C#N -> C#CCC=C(S)C#N + O (water): loss of water, 0.337, -0.174, 2.9
- NC(=O)c1ccc(Cl)cn1 + O[N+](=O)[O-] (nitric acid) -> NC(=O)c1ccc(Cl)c([N+](=O)[O-])n1 + O (water): nitration of the aromatic ring with nitric acid, -0.966, -0.919, 15.5
- NC(=O)c1ccc(Cl)cn1 + ClCl (chlorine) -> NC(=O)c1ccc(Cl)c(Cl)n1 + Cl (hydrogen chloride): chlorination of the aromatic ring, -1.232, -1.206, 20.4
- NC(=O)c1ccc(Cl)cn1 + O[N+](=O)[O-] (nitric acid) -> NC(=O)c1cc([N+](=O)[O-])c(Cl)cn1 + O (water): nitration of the aromatic ring with nitric acid, -0.890, -0.836, 14.1
- NC(=O)c1ccc(Cl)cn1 + ClCl (chlorine) -> NC(=O)c1ncc(Cl)cc1Cl + Cl (hydrogen chloride): chlorination of the aromatic ring, -0.951, -0.927, 15.7
- NC(=O)c1ccc(Cl)cn1 + O (water) -> N (ammonia) + O=C(O)c1ccc(Cl)cn1: hydrolysis of the C(=O)-N bond, 0.175, 0.194, -3.3
- C=CC1CCCC1S + Cl (hydrogen chloride) -> SC1CCCC1CCCl: addition of hydrogen chloride to the C=C bond, -0.616, -0.128, 2.2
- C=CC1CCCC1S + Br (hydrogen bromide) -> CC(Br)C1CCCC1S: addition of hydrogen bromide to the C=C bond, -0.861, -0.362, 6.1
- C=CC1CCCC1S + C=CC=C (1,3-butadiene) -> SC1CCCC1C1CC=CCC1: Diels-Alder reaction with 1,3-butadiene, -1.666, -1.001, 16.9
- C=CC1CCCC1S + O (water) -> CC(O)C1CCCC1S: addition of water to the C=C bond, -0.503, -0.013, 0.2
- C=CC1CCCC1S + BrBr (bromine) -> SC1CCCC1C(Br)CBr: addition of bromine to the C=C bond, -1.316, -0.794, 13.4
- C=CC1CCCC1S + O (water) -> OCCC1CCCC1S: addition of water to the C=C bond, -0.341, 0.138, -2.3
- C=CC1CCCC1S + C (methane) -> C=C (ethylene) + CC1CCCC1S: exchange of groups with methane, 0.236, 0.196, -3.3
- C=CC1CCCC1S + Br (hydrogen bromide) -> SC1CCCC1CCBr: addition of hydrogen bromide to the C=C bond, -0.728, -0.255, 4.3
- COc1coc(N(C)C)n1 + ClCl (chlorine) -> CN(C)c1nc(OCCl)co1 + Cl (hydrogen chloride): chlorination of a saturated carbon, -1.333, -1.310, 22.2
- COc1coc(N(C)C)n1 + ClCl (chlorine) -> COc1coc(N(C)CCl)n1 + Cl (hydrogen chloride): chlorination of a saturated carbon, -1.374, -1.338, 22.6
- COc1coc(N(C)C)n1 + O[N+](=O)[O-] (nitric acid) -> COc1nc(N(C)C)oc1[N+](=O)[O-] + O (water): nitration of the aromatic ring with nitric acid, -1.200, -1.175, 19.9
- COc1coc(N(C)C)n1 + ClCl (chlorine) -> COc1nc(N(C)C)oc1Cl + Cl (hydrogen chloride): chlorination of the aromatic ring, -1.067, -1.077, 18.2
- C#CCC1C=CC(OC)C=C1 + BrBr (bromine) -> C#CCC1C=CC(OC)C(Br)C1Br: addition of bromine to the C=C bond, -1.219, -0.700, 11.8
- C#CCC1C=CC(OC)C=C1 + [H][H] (hydrogen) -> C=CCC1C=CC(OC)C=C1: hydrogenation of the C#C bond to C=C, -1.731, -1.351, 22.8
- C#CCC1C=CC(OC)C=C1 + [H][H] (hydrogen) -> C#CCC1C=CC(OC)CC1: hydrogenation of the C=C bond, -1.202, -0.812, 13.7
- C#CCC1C=CC(OC)C=C1 + O (water) -> C#CCC1C=CC(OC)C(O)C1: addition of water to the C=C bond, -0.484, 0.019, -0.3
- C#CCC1C=CC(OC)C=C1 + Br (hydrogen bromide) -> C#CCC1C=CC(OC)C(Br)C1: addition of hydrogen bromide to the C=C bond, -0.715, -0.226, 3.8
- C#CCC1C=CC(OC)C=C1 + Cl (hydrogen chloride) -> C#CCC1C=CC(OC)C(Cl)C1: addition of hydrogen chloride to the C=C bond, -0.625, -0.143, 2.4
- C#CCC1C=CC(OC)C=C1 + Br (hydrogen bromide) -> C#CCC1C=CC(OC)CC1Br: addition of hydrogen bromide to the C=C bond, -0.737, -0.253, 4.3
- C#CCC1C=CC(OC)C=C1 + C (methane) -> C#CC (propyne) + COC1C=CC(C)C=C1: exchange of groups with methane, 0.093, 0.035, -0.6